## Bond dissociation enthalpy by substituent, calculated (isolated molecules, 298.15 K, from a machine-learned potential, ±3 kJ/mol)

| substituent | molecule | product | bond dissociation enthalpy (kJ/mol) |
| --- | --- | --- | --- |
| benzyl | O=CN(CCc1ccccc1)CC1CCC1 | O=CN([CH]C1CCC1)CCc1ccccc1 + [H] | 393 |
| acetoxy | CC(=O)OCN(C=O)CC1CCC1 | CC(=O)OCN([CH]C1CCC1)C=O + [H] | 394 |
| methylsulfinyl | CS(=O)CN(C=O)CC1CCC1 | CS(=O)CN([CH]C1CCC1)C=O + [H] | 394 |
| methoxy | COCN(C=O)CC1CCC1 | COCN([CH]C1CCC1)C=O + [H] | 392 |
| oxiranyl | O=CN(CC1CCC1)CC1CO1 | O=CN([CH]C1CCC1)CC1CO1 + [H] | 390 |
| methyl | CCN(C=O)CC1CCC1 | CCN([CH]C1CCC1)C=O + [H] | 389 |
| dimethylamino | CN(C)CN(C=O)CC1CCC1 | CN(C)CN([CH]C1CCC1)C=O + [H] | 390 |
| carbamoyl | NC(=O)CN(C=O)CC1CCC1 | NC(=O)CN([CH]C1CCC1)C=O + [H] | 396 |
| H | CN(C=O)CC1CCC1 | CN([CH]C1CCC1)C=O + [H] | 391 |

| substituent | molecule | product | bond dissociation enthalpy (kJ/mol) |
| --- | --- | --- | --- |
| ethyl | CCc1ncc(C(C)(C)C)cn1 | CCc1n[c]c(C(C)(C)C)cn1 + [H] | 439 |
| carbamoyl | CC(C)(C)c1cnc(C(N)=O)nc1 | CC(C)(C)c1[c]nc(C(N)=O)nc1 + [H] | 439 |
| hydroxy | CC(C)(C)c1cnc(O)nc1 | CC(C)(C)c1[c]nc(O)nc1 + [H] | 443 |
| nitro | CC(C)(C)c1cnc([N+](=O)[O-])nc1 | CC(C)(C)c1[c]nc([N+](=O)[O-])nc1 + [H] | 446 |
| acetamido | CC(=O)Nc1ncc(C(C)(C)C)cn1 | CC(=O)Nc1n[c]c(C(C)(C)C)cn1 + [H] | 440 |
| aminomethyl | CC(C)(C)c1cnc(CN)nc1 | CC(C)(C)c1[c]nc(CN)nc1 + [H] | 438 |
| methoxycarbonyl | COC(=O)c1ncc(C(C)(C)C)cn1 | COC(=O)c1n[c]c(C(C)(C)C)cn1 + [H] | 439 |
| tert-butyl | CC(C)(C)c1cnc(C(C)(C)C)nc1 | CC(C)(C)c1[c]nc(C(C)(C)C)nc1 + [H] | 435 |
| trifluoromethyl | CC(C)(C)c1cnc(C(F)(F)F)nc1 | CC(C)(C)c1[c]nc(C(F)(F)F)nc1 + [H] | 443 |
| formyl | CC(C)(C)c1cnc(C=O)nc1 | CC(C)(C)c1[c]nc(C=O)nc1 + [H] | 442 |
| acetyl | CC(=O)c1ncc(C(C)(C)C)cn1 | CC(=O)c1n[c]c(C(C)(C)C)cn1 + [H] | 440 |
| fluoro | CC(C)(C)c1cnc(F)nc1 | CC(C)(C)c1[c]nc(F)nc1 + [H] | 445 |
| carboxy | CC(C)(C)c1cnc(C(=O)O)nc1 | CC(C)(C)c1[c]nc(C(=O)O)nc1 + [H] | 444 |
| chloro | CC(C)(C)c1cnc(Cl)nc1 | CC(C)(C)c1[c]nc(Cl)nc1 + [H] | 443 |
| vinyl | C=Cc1ncc(C(C)(C)C)cn1 | C=Cc1n[c]c(C(C)(C)C)cn1 + [H] | 436 |
| methylsulfonyl | CC(C)(C)c1cnc(S(C)(=O)=O)nc1 | CC(C)(C)c1[c]nc(S(C)(=O)=O)nc1 + [H] | 443 |
| H | CC(C)(C)c1cncnc1 | CC(C)(C)c1[c]ncnc1 + [H] | 439 |
| dimethylamino | CN(C)c1ncc(C(C)(C)C)cn1 | CN(C)c1n[c]c(C(C)(C)C)cn1 + [H] | 437 |
| acetoxy | CC(=O)Oc1ncc(C(C)(C)C)cn1 | CC(=O)Oc1n[c]c(C(C)(C)C)cn1 + [H] | 443 |
| mercapto | CC(C)(C)c1cnc(S)nc1 | CC(C)(C)c1[c]nc(S)nc1 + [H] | 440 |

| substituent | molecule | product | bond dissociation enthalpy (kJ/mol) |
| --- | --- | --- | --- |
| methylsulfonyl | CCc1cccc(NC(=O)CS(C)(=O)=O)c1 | CCc1[c]ccc(NC(=O)CS(C)(=O)=O)c1 + [H] | 474 |
| bromo | CCc1cccc(NC(=O)CBr)c1 | CCc1[c]ccc(NC(=O)CBr)c1 + [H] | 474 |
| carbamoyl | CCc1cccc(NC(=O)CC(N)=O)c1 | CCc1[c]ccc(NC(=O)CC(N)=O)c1 + [H] | 474 |
| nitro | CCc1cccc(NC(=O)C[N+](=O)[O-])c1 | CCc1[c]ccc(NC(=O)C[N+](=O)[O-])c1 + [H] | 474 |
| hydroxymethyl | CCc1cccc(NC(=O)CCO)c1 | CCc1[c]ccc(NC(=O)CCO)c1 + [H] | 474 |
| amino | CCc1cccc(NC(=O)CN)c1 | CCc1[c]ccc(NC(=O)CN)c1 + [H] | 474 |
| chloro | CCc1cccc(NC(=O)CCl)c1 | CCc1[c]ccc(NC(=O)CCl)c1 + [H] | 474 |
| vinyl | C=CCC(=O)Nc1cccc(CC)c1 | C=CCC(=O)Nc1cc[c]c(CC)c1 + [H] | 474 |
| formyl | CCc1cccc(NC(=O)CC=O)c1 | CCc1[c]ccc(NC(=O)CC=O)c1 + [H] | 474 |
| acetamido | CCc1cccc(NC(=O)CNC(C)=O)c1 | CCc1[c]ccc(NC(=O)CNC(C)=O)c1 + [H] | 474 |
| ethynyl | C#CCC(=O)Nc1cccc(CC)c1 | C#CCC(=O)Nc1cc[c]c(CC)c1 + [H] | 474 |
| acetoxy | CCc1cccc(NC(=O)COC(C)=O)c1 | CCc1[c]ccc(NC(=O)COC(C)=O)c1 + [H] | 474 |
| cyclopropyl | CCc1cccc(NC(=O)CC2CC2)c1 | CCc1[c]ccc(NC(=O)CC2CC2)c1 + [H] | 474 |
| fluoro | CCc1cccc(NC(=O)CF)c1 | CCc1[c]ccc(NC(=O)CF)c1 + [H] | 474 |
| mercapto | CCc1cccc(NC(=O)CS)c1 | CCc1[c]ccc(NC(=O)CS)c1 + [H] | 474 |
| isopropyl | CCc1cccc(NC(=O)CC(C)C)c1 | CCc1[c]ccc(NC(=O)CC(C)C)c1 + [H] | 474 |
| carboxy | CCc1cccc(NC(=O)CC(=O)O)c1 | CCc1[c]ccc(NC(=O)CC(=O)O)c1 + [H] | 474 |
| tert-butyl | CCc1cccc(NC(=O)CC(C)(C)C)c1 | CCc1[c]ccc(NC(=O)CC(C)(C)C)c1 + [H] | 474 |
| phenyl | CCc1cccc(NC(=O)Cc2ccccc2)c1 | CCc1[c]ccc(NC(=O)Cc2ccccc2)c1 + [H] | 474 |
| trifluoromethyl | CCc1cccc(NC(=O)CC(F)(F)F)c1 | CCc1[c]ccc(NC(=O)CC(F)(F)F)c1 + [H] | 474 |